Calculated proton affinities of C=CC(OC(=O)CC=O)S(C)(=O)=O (gas phase, 298.15 K, machine-learned potential, ±2 kJ/mol):

| ion formed | atom | proton affinity (kJ/mol) |
| --- | --- | --- |
| C=CC(OC(=O)CC=O)S(C)(=O)=[OH+] | O | 866.0 |
| C=CC(OC(=[OH+])CC=O)S(C)(=O)=O | O | 842.3 |